**Enthalpies of isomers of C5H9NO2S (calculated, gas phase, 298.15 K, ±0.4 kcal/mol)**

isomer: relative enthalpy (kcal/mol)
C[S@@](=O)[C@@H]1CCC(=O)N1: 0.0
O=C1C[C@@H](S)CCN1O: 17.8